Bond dissociation enthalpy by substituent (computed, gas phase, 298.15 K, ±0.6 kcal/mol)

substituent,molecule,product,bond dissociation enthalpy (kcal/mol)
methylsulfonyl,CC(CCS(C)(=O)=O)O[N+](=O)[O-],CC([CH]CS(C)(=O)=O)O[N+](=O)[O-] + [H],98.0
benzyl,CC(CCCc1ccccc1)O[N+](=O)[O-],CC([CH]CCc1ccccc1)O[N+](=O)[O-] + [H],99.1
nitro,CC(CC[N+](=O)[O-])O[N+](=O)[O-],CC([CH]C[N+](=O)[O-])O[N+](=O)[O-] + [H],99.5
H,CCC(C)O[N+](=O)[O-],C[CH]C(C)O[N+](=O)[O-] + [H],99.5
aminomethyl,CC(CCCN)O[N+](=O)[O-],CC([CH]CCN)O[N+](=O)[O-] + [H],99.6
ethyl,CCCCC(C)O[N+](=O)[O-],CCC[CH]C(C)O[N+](=O)[O-] + [H],99.9
methyl,CCCC(C)O[N+](=O)[O-],CC[CH]C(C)O[N+](=O)[O-] + [H],100.0
ethynyl,C#CCCC(C)O[N+](=O)[O-],C#CC[CH]C(C)O[N+](=O)[O-] + [H],100.9

substituent,molecule,product,bond dissociation enthalpy (kcal/mol)
carbamoyl,CC(C)c1cccc(C(N)=O)c1,CC(C)c1[c]c(C(N)=O)ccc1 + [H],110.3
tert-butyl,CC(C)c1cccc(C(C)(C)C)c1,CC(C)c1[c]c(C(C)(C)C)ccc1 + [H],110.5
dimethylamino,CC(C)c1cccc(N(C)C)c1,CC(C)c1[c]c(N(C)C)ccc1 + [H],110.5
acetyl,CC(=O)c1cccc(C(C)C)c1,CC(=O)c1[c]c(C(C)C)ccc1 + [H],111.2
isopropyl,CC(C)c1cccc(C(C)C)c1,CC(C)c1[c]c(C(C)C)ccc1 + [H],111.2
methylthio,CSc1cccc(C(C)C)c1,CSc1[c]c(C(C)C)ccc1 + [H],111.4
aminomethyl,CC(C)c1cccc(CN)c1,CC(C)c1[c]c(CN)ccc1 + [H],111.7
ethyl,CCc1cccc(C(C)C)c1,CCc1[c]c(C(C)C)ccc1 + [H],111.7
methyl,Cc1cccc(C(C)C)c1,Cc1[c]c(C(C)C)ccc1 + [H],111.8
phenyl,CC(C)c1cccc(-c2ccccc2)c1,CC(C)c1[c]c(-c2ccccc2)ccc1 + [H],111.8
cyclopropyl,CC(C)c1cccc(C2CC2)c1,CC(C)c1[c]c(C2CC2)ccc1 + [H],111.9
methoxy,COc1cccc(C(C)C)c1,COc1[c]c(C(C)C)ccc1 + [H],111.9
H,CC(C)c1ccccc1 (isopropylbenzene),CC(C)c1[c]cccc1 + [H],111.9
benzyl,CC(C)c1cccc(Cc2ccccc2)c1,CC(C)c1[c]c(Cc2ccccc2)ccc1 + [H],112.0
mercapto,CC(C)c1cccc(S)c1,CC(C)c1[c]c(S)ccc1 + [H],112.1
vinyl,C=Cc1cccc(C(C)C)c1,C=Cc1[c]c(C(C)C)ccc1 + [H],112.2
amino,CC(C)c1cccc(N)c1,CC(C)c1[c]c(N)ccc1 + [H],112.5
hydroxymethyl,CC(C)c1cccc(CO)c1,CC(C)c1[c]c(CO)ccc1 + [H],112.6
hydroxy,CC(C)c1cccc(O)c1,CC(C)c1[c]c(O)ccc1 + [H],112.7
acetamido,CC(=O)Nc1cccc(C(C)C)c1,CC(=O)Nc1[c]c(C(C)C)ccc1 + [H],112.7
acetoxy,CC(=O)Oc1cccc(C(C)C)c1,CC(=O)Oc1[c]c(C(C)C)ccc1 + [H],112.8
methoxycarbonyl,COC(=O)c1cccc(C(C)C)c1,COC(=O)c1[c]c(C(C)C)ccc1 + [H],113.0
carboxy,CC(C)c1cccc(C(=O)O)c1,CC(C)c1[c]c(C(=O)O)ccc1 + [H],113.2
ethynyl,C#Cc1cccc(C(C)C)c1,C#Cc1[c]c(C(C)C)ccc1 + [H],113.2
bromo,CC(C)c1cccc(Br)c1,CC(C)c1[c]c(Br)ccc1 + [H],113.2
trifluoromethyl,CC(C)c1cccc(C(F)(F)F)c1,CC(C)c1[c]c(C(F)(F)F)ccc1 + [H],113.3
methylsulfonyl,CC(C)c1cccc(S(C)(=O)=O)c1,CC(C)c1[c]c(S(C)(=O)=O)ccc1 + [H],113.7
chloro,CC(C)c1cccc(Cl)c1,CC(C)c1[c]c(Cl)ccc1 + [H],113.7
cyano,CC(C)c1cccc(C#N)c1,CC(C)c1[c]c(C#N)ccc1 + [H],113.8
formyl,CC(C)c1cccc(C=O)c1,CC(C)c1[c]c(C=O)ccc1 + [H],114.2
fluoro,CC(C)c1cccc(F)c1,CC(C)c1[c]c(F)ccc1 + [H],114.6
nitro,CC(C)c1cccc([N+](=O)[O-])c1,CC(C)c1[c]c([N+](=O)[O-])ccc1 + [H],114.8

substituent,molecule,product,bond dissociation enthalpy (kcal/mol)
bromo,NC(=O)CCCCCBr,NC(=O)CCC[CH]CBr + [H],96.1
benzyl,NC(=O)CCCCCCc1ccccc1,NC(=O)CCC[CH]CCc1ccccc1 + [H],96.2
hydroxymethyl,NC(=O)CCCCCCO,NC(=O)CCC[CH]CCO + [H],96.5
acetoxy,CC(=O)OCCCCCC(N)=O,CC(=O)OC[CH]CCCC(N)=O + [H],96.5
mercapto,NC(=O)CCCCCS,NC(=O)CCC[CH]CS + [H],96.8
amino,NCCCCCC(N)=O,NC[CH]CCCC(N)=O + [H],96.8
hydroxy,NC(=O)CCCCCO,NC(=O)CCC[CH]CO + [H],97.2
aminomethyl,NCCCCCCC(N)=O,NCC[CH]CCCC(N)=O + [H],97.2
methylsulfonyl,CS(=O)(=O)CCCCCC(N)=O,CS(=O)(=O)C[CH]CCCC(N)=O + [H],97.3
phenyl,NC(=O)CCCCCc1ccccc1,NC(=O)CCC[CH]Cc1ccccc1 + [H],97.4
methoxycarbonyl,COC(=O)CCCCCC(N)=O,COC(=O)C[CH]CCCC(N)=O + [H],97.5
tert-butyl,CC(C)(C)CCCCCC(N)=O,CC(C)(C)C[CH]CCCC(N)=O + [H],97.5
carbamoyl,NC(=O)CCCCCC(N)=O,NC(=O)C[CH]CCCC(N)=O + [H],97.9
methylthio,CSCCCCCC(N)=O,CSC[CH]CCCC(N)=O + [H],98.0
dimethylamino,CN(C)CCCCCC(N)=O,CN(C)C[CH]CCCC(N)=O + [H],98.1
chloro,NC(=O)CCCCCCl,NC(=O)CCC[CH]CCl + [H],98.2
ethyl,CCCCCCCC(N)=O,CCC[CH]CCCC(N)=O + [H],98.2
methoxy,COCCCCCC(N)=O,COC[CH]CCCC(N)=O + [H],98.2
formyl,NC(=O)CCCCCC=O,NC(=O)CCC[CH]CC=O + [H],98.3
acetyl,CC(=O)CCCCCC(N)=O,CC(=O)C[CH]CCCC(N)=O + [H],98.5
isopropyl,CC(C)CCCCCC(N)=O,CC(C)C[CH]CCCC(N)=O + [H],98.6
H,CCCCCC(N)=O,C[CH]CCCC(N)=O + [H],98.6
cyclopropyl,NC(=O)CCCCCC1CC1,NC(=O)CCC[CH]CC1CC1 + [H],98.7
methyl,CCCCCCC(N)=O,CC[CH]CCCC(N)=O + [H],98.8
vinyl,C=CCCCCCC(N)=O,C=CC[CH]CCCC(N)=O + [H],98.9
fluoro,NC(=O)CCCCCF,NC(=O)CCC[CH]CF + [H],98.9
trifluoromethyl,NC(=O)CCCCCC(F)(F)F,NC(=O)CCC[CH]CC(F)(F)F + [H],98.9
cyano,N#CCCCCCC(N)=O,N#CC[CH]CCCC(N)=O + [H],99.1
acetamido,CC(=O)NCCCCCC(N)=O,CC(=O)NC[CH]CCCC(N)=O + [H],99.3
carboxy,NC(=O)CCCCCC(=O)O,NC(=O)CCC[CH]CC(=O)O + [H],99.3
nitro,NC(=O)CCCCC[N+](=O)[O-],NC(=O)CCC[CH]C[N+](=O)[O-] + [H],99.7
ethynyl,C#CCCCCCC(N)=O,C#CC[CH]CCCC(N)=O + [H],100.3